Calculated reaction energies (isolated molecules, 298.15 K, ±0.6 kcal/mol)

reaction	type	heat of reaction (kcal/mol)	Gibbs energy of reaction (kcal/mol)
O=C(O)C1=CCCCC1 + Cl → O=C(O)C1(Cl)CCCCC1	reverse of the loss of hydrogen chloride	-10.1	1.4
CC(=O)NC(C)C + CCSC → CSCC(C)(C)NC(C)=O + C	reverse of the exchange of groups with methane	-5.4	-2.1
CN(C)CC=NCCc1ccccc1Cl + Cl → CN(C)CC=NCCc1ccccc1 + ClCl	reverse of the chlorination of the aromatic ring	28.2	27.3
CCC(O)(C#N)S(C)=O + CF → CS(=O)C(O)(C#N)CCF + C	reverse of the exchange of groups with methane	-3.5	-2.5
CC(=O)C1CCCC1O + Cl → CC(=O)C1CCCC1Cl + O	reverse of the exchange of chlorine for hydroxyl	-3.6	-4.1
CC1NC1CNC1CCCCC1 + O=CCc1ccccc1 → O=C(Cc1ccccc1)C1NC1CNC1CCCCC1 + C	reverse of the exchange of groups with methane	-13.8	-9.0